**Computed electron affinities of radicals (isolated molecules, 298.15 K, ±0.02 eV)**

radical: anion | electron affinity (eV)
- [NH]c1ccc(COP(=O)(O)O)cc1: [NH-]c1ccc(COP(=O)(O)O)cc1 | 2.320
- Nc1ccc(COP([O])(=O)O)cc1: Nc1ccc(COP(=O)([O-])O)cc1 | 4.332
- [O]P(=O)(O)OCC=O: O=CCOP(=O)([O-])O | 4.669
- [O]P(=O)(O)OCBr: O=P([O-])(O)OCBr | 4.849